# Computed enthalpies of isomers (isolated molecules, 298.15 K)

## C14H26B2O6 (±0.3 kcal/mol)

| isomer | ΔH relative to the lowest isomer listed (kcal/mol) |
| --- | --- |
| C[C@@](CC#CB(O)O)(CCCO)[C@@H]1COCC[C@@H](B(O)O)C1 | 6.1 |
| C[C@@](CC#CB(O)O)(CCCO)[C@H]1COCC[C@H](B(O)O)C1 | 2.2 |
| C[C@@](CC#CB(O)O)(CCCO)[C@H]1COCC[C@@H](B(O)O)C1 | 1.8 |
| C[C@@](CC#CB(O)O)(CCCO)[C@@H]1COCC[C@H](B(O)O)C1 | 0.0 |

## C11H10BNO4 (±0.3 kcal/mol)

| isomer | ΔH relative to the lowest isomer listed (kcal/mol) |
| --- | --- |
| N#Cc1ccc(C(=O)/C=C/[C@@H](O)B(O)O)cc1 | 3.5 |
| N#Cc1ccc(C(=O)/C=C\[C@@H](O)B(O)O)cc1 | 0.0 |

## C8H12O3 (±0.2 kcal/mol)

| isomer | ΔH relative to the lowest isomer listed (kcal/mol) |
| --- | --- |
| C=CO[C@@H](/C=C\OC)C(C)=O | 1.1 |
| C=CO[C@@H](/C=C/OC)C(C)=O | 0.0 |

## C4H5N3O2Si (±0.5 kcal/mol)

| isomer | ΔH relative to the lowest isomer listed (kcal/mol) |
| --- | --- |
| O=[N+]([O-])c1nccc([SiH3])n1 | 1.5 |
| O=[N+]([O-])c1ccnc([SiH3])n1 | 0.0 |